**Calculated electron affinities of radicals (gas phase, 298.15 K, ±0.5 kcal/mol)**

radical,anion,electron affinity (kcal/mol)
CSCOCC([NH])=O,CSCOCC([NH-])=O,72.3